Binding of pairs of molecules (computed, isolated molecules, best geometry found, against the relaxed molecules far apart, ±0.4 kJ/mol)

pair: binding energy (kJ/mol) | closest contact
- CC(=O)OCBr with N: 19 | O···H 2.29 Å
- CS(=O)(=O)C=O with F: 33 | O···H 1.76 Å
- Cl[C@@H]1CS1 with CC(=O)O: 24 | Cl···H 2.35 Å
- CC#C/C=C/C with CC(N)=O: 26 | C···H 2.35 Å
- C#C[C@@H](C)F with c1cnc[nH]1: 20 | H···N 2.19 Å
- CCCN=O with C=O: 15 | H···O 2.79 Å
- CCN(C)N=O with CC(=O)O: 37 | O···H 1.81 Å
- O=C1C[C@@H]1O with Fc1ccccc1: 26 | H···C 2.48 Å
- [OH3+] with FC(F)F: 62 | H···F 1.54 Å
- C#CCC=S with N#Cc1ccccc1: 19 | H···N 2.66 Å
- OCCO with c1ccsc1: 19 | H···C 2.47 Å
- CNC(=O)CCl with C#N: 29 | O···H 1.97 Å

15
CC(=O)OCBr and N, binding energy 19 kJ/mol
C -1.88 0.26 -1.68
C -0.65 -0.17 -0.94
O 0.48 0.16 -1.19
O -0.97 -0.98 0.09
C 0.15 -1.43 0.85
Br -0.53 -2.63 2.18
H -2.45 -0.61 -1.98
H -2.50 0.86 -1.02
H -1.59 0.85 -2.54
H 0.63 -0.60 1.36
H 0.84 -1.98 0.23
N 1.97 1.38 1.32
H 1.71 2.34 1.52
H 2.96 1.31 1.48
H 1.82 1.23 0.33

12
CS(=O)(=O)C=O and F, binding energy 33 kJ/mol
C -1.09 0.52 0.12
S 0.08 -0.75 -0.18
O -0.59 -1.99 -0.44
O 1.11 -0.70 0.83
C 0.88 -0.25 -1.73
O 0.56 0.74 -2.32
H -0.57 1.47 0.20
H -1.81 0.53 -0.69
H -1.56 0.28 1.07
H 1.67 -0.95 -2.03
F 0.47 0.85 2.89
H 0.85 0.26 2.28

15
Cl[C@@H]1CS1 and CC(=O)O, binding energy 24 kJ/mol
Cl -0.90 -2.58 0.00
C -1.94 -1.29 0.61
C -1.58 -0.65 1.89
S -3.10 -1.66 1.92
H -2.29 -0.67 -0.21
H -1.71 0.42 1.96
H -0.74 -1.08 2.42
C 2.05 1.72 -1.29
C 1.04 0.69 -0.89
O -0.08 0.93 -0.50
O 1.52 -0.55 -1.01
H 1.61 2.71 -1.25
H 2.91 1.66 -0.62
H 2.41 1.51 -2.30
H 0.82 -1.16 -0.73